## Calculated proton affinities (gas phase, 298.15 K, from a machine-learned potential, ±0.5 kcal/mol)

### CN(CC(C)(C)C)C(=O)CCF

ion formed: atom | proton affinity (kcal/mol)
- CN(CC(C)(C)C)C(=[OH+])CCF: O | 221.8

### CCCC=CCCN

- CCCC=CCC[NH3+]: N | 224.2

### CC(C)(C)c1cc(C#N)[nH]n1

- CC(C)(C)c1cc(C#N)[nH][nH+]1: N | 208.1
- CC(C)(C)c1cc(C#[NH+])[nH]n1: N | 189.0

### CN(C)c1nc[nH]c1NC(=O)C1(OC(F)(F)F)OCCCO1

- C[NH+](C)c1nc[nH]c1NC(=O)C1(OC(F)(F)F)OCCCO1: N | 238.5
- CN(C)c1[nH+]c[nH]c1NC(=O)C1(OC(F)(F)F)OCCCO1: N | 233.0

### COC(=O)c1ccc(CC(C)=O)cc1

- COC(=[OH+])c1ccc(CC(C)=O)cc1: O | 205.5
- COC(=O)c1ccc(CC(C)=[OH+])cc1: O | 202.2

### NC(=O)c1ncc(C=O)cn1

- NC(=O)c1ncc(C=O)c[nH+]1: N | 214.8
- NC(=[OH+])c1ncc(C=O)cn1: O | 214.7
- NC(=O)c1ncc(C=[OH+])cn1: O | 184.5